A distorted molecule, calculated positions (Å) and forces (kJ/mol/Å, ±0.9). Atoms in the order of the SMILES, hydrogens last

## NCSSCCC(=O)O

Energy above the relaxed shape: 114.7 kJ/mol

18
positions, forces
N 0.122 2.514 1.949 189.2 -58.9 -21.3
C 0.932 1.660 1.082 -397.4 21.3 -25.0
S 0.386 1.626 -0.707 -172.8 -59.0 45.1
S -1.699 0.949 -0.414 165.3 258.1 -52.8
C -1.578 -0.759 -0.243 -145.5 -176.6 -244.0
C -0.686 -1.483 -1.263 6.3 -258.1 288.3
C 0.708 -1.604 -0.663 379.0 -104.0 -19.1
O 1.116 -1.641 0.501 -179.6 32.4 -240.4
O 1.726 -1.833 -1.716 -367.8 74.3 92.2
H 0.148 3.440 1.596 7.9 90.5 -19.0
H -0.830 2.246 1.943 -88.0 -58.2 -9.6
H 1.908 1.915 0.999 284.7 110.9 11.0
H 0.852 0.655 1.381 0.5 -110.9 56.1
H -1.323 -1.060 0.715 45.8 -56.5 178.5
H -2.634 -1.092 -0.463 83.3 28.8 43.6
H -1.067 -2.582 -1.393 73.4 178.6 24.6
H -0.633 -1.055 -2.196 7.7 104.6 -192.6
H 2.523 -1.999 -1.249 108.1 -17.2 84.2